Reaction thermochemistry (calculated, gas phase, 298.15 K, ±3 kJ/mol)

| reaction | ΔH (kJ/mol) |
| --- | --- |
| CCCC(C)(C)C(C)(C)C + C -> CC(C)C(C)(C)C + CCCC | 3 |
| CCCC(C)(C)C(C)(C)C + ClCl -> CCCC(C)(C)C(C)(C)CCl + Cl | -117 |
| CCCC(C)(C)C(C)(C)C + C -> CC(C)C + CCCC(C)(C)C | -7 |
| CCCC(C)(C)C(C)(C)C + ClCl -> CC(Cl)CC(C)(C)C(C)(C)C + Cl | -128 |
| CCCC(C)(C)C(C)=O + C -> CC + CCC(C)(C)C(C)=O | 12 |
| CCCC(C)(C)C(C)=O + ClCl -> CCC(Cl)C(C)(C)C(C)=O + Cl | -129 |
| CCCC(C)(C)C(C)=O + O -> CCCC(C)(C)C(C)(O)O | -14 |
| CCCC(C)(C)C(C)=O + [H][H] -> CCCC(C)(C)C(C)O | -52 |
| CCCC(C)(C)C(F)(F)F + ClCl -> CC(C)(CCCCl)C(F)(F)F + Cl | -119 |
| CCCC(C)(C)C(F)(F)F + C -> CC + CCC(C)(C)C(F)(F)F | 11 |
| CCCC(C)(C)C(F)(F)F + C -> CC(C)C(F)(F)F + CCCC | 14 |
| CCCC(C)(C)C(F)(F)F + ClCl -> CCC(Cl)C(C)(C)C(F)(F)F + Cl | -118 |